**Reaction energies (computed, gas phase, 298.15 K, ±0.04 eV)**

reaction	reaction enthalpy (eV)	Gibbs energy of reaction (eV)
O=C(OP(=O)(O)O)C(Cl)c1ccccc1 + hydrogen chloride (Cl) = O=C(Cc1ccccc1)OP(=O)(O)O + chlorine (ClCl)	1.039	1.012
O=C(Cc1ccc(Cl)cc1)OP(=O)(O)O + hydrogen chloride (Cl) = O=C(Cc1ccccc1)OP(=O)(O)O + chlorine (ClCl)	1.255	1.228
acetyl phosphate (CC(=O)OP(=O)(O)O) + toluene (Cc1ccccc1) = O=C(Cc1ccccc1)OP(=O)(O)O + methane (C)	-0.074	0.096
O=C(Cc1ccccc1Cl)OP(=O)(O)O + hydrogen chloride (Cl) = O=C(Cc1ccccc1)OP(=O)(O)O + chlorine (ClCl)	1.283	1.253
O=C(Cc1ccc([N+](=O)[O-])cc1)OP(=O)(O)O + water (O) = O=C(Cc1ccccc1)OP(=O)(O)O + nitric acid (O[N+](=O)[O-])	1.273	1.208
carboxymethylbenzene (O=C(O)Cc1ccccc1) + phosphoric acid (O=P(O)(O)O) = O=C(Cc1ccccc1)OP(=O)(O)O + water (O)	0.133	0.232
ethylbenzene (CCc1ccccc1) + O=COP(=O)(O)O = O=C(Cc1ccccc1)OP(=O)(O)O + methane (C)	-0.459	-0.326
O=C(Cc1ccccc1[N+](=O)[O-])OP(=O)(O)O + water (O) = O=C(Cc1ccccc1)OP(=O)(O)O + nitric acid (O[N+](=O)[O-])	1.240	1.127